Calculated positions (bohr), a relaxed molecule. Atoms in the order of the SMILES, hydrogens last

atom,x (bohr),y (bohr),z (bohr)
C1,-2.285,2.408,3.266
O2,-0.925,0.174,2.677
C3,-0.170,-0.049,0.136
O4,1.342,2.000,-0.624
C5,1.365,-2.469,-0.021
C6,3.823,-2.365,1.468
O7,5.697,-0.877,0.270
C8,-2.483,-0.179,-1.564
C9,-2.275,0.257,-4.276
O10,-3.257,2.186,-2.632
H11,-2.740,2.290,5.261
H12,-1.136,4.086,2.936
H13,-4.031,2.552,2.175
H14,0.215,3.282,-1.268
H15,1.794,-2.865,-1.997
H16,0.184,-3.994,0.709
H17,3.444,-1.692,3.381
H18,4.608,-4.261,1.605
H19,4.947,0.745,-0.056
H20,-4.014,-1.332,-0.849
H21,-0.436,0.672,-5.070
H22,-3.660,-0.564,-5.533

Bonds of each atom but hydrogen, with their lengths:
C1: O2 2.681, H11 2.050, H12 2.060, H13 2.064
O2: C1 2.681, C3 2.660
C3: O2 2.660, O4 2.657, C5 2.870, C8 2.873
O4: C3 2.657, H14 1.824
C5: C3 2.870, C6 2.876, H15 2.060, H16 2.062
C6: C5 2.876, O7 2.676, H17 2.063, H18 2.057
O7: C6 2.676, H19 1.816
C8: C3 2.873, C9 2.755, O10 2.708, H20 2.046
C9: C8 2.755, O10 2.718, H21 2.046, H22 2.043
O10: C8 2.708, C9 2.718

SMILES: CO[C@@](O)(CCO)[C@@H]1CO1